# Computed proton affinities of CCS(=O)(=O)NCCO (gas phase, 298.15 K, ±0.5 kcal/mol)

| ion formed | atom | proton affinity (kcal/mol) |
| --- | --- | --- |
| CCS(=O)(=[OH+])NCCO | O | 205.7 |